**Calculated bonds broken and formed (isolated molecules, 298.15 K, bond dissociation enthalpies in kJ/mol, ±3 kJ/mol)**

CC(C)c1c[nH]c2cc(C#N)ccc12 + hydrogen fluoride (F) -> CC(C)F + N#Cc1ccc2cc[nH]c2c1
Broken: C-C in CC(C)c1c[nH]c2cc(C#N)ccc12 453.2, F-H in hydrogen fluoride (F) 570.3
Formed: C-F in CC(C)F 482.4, C-H in N#Cc1ccc2cc[nH]c2c1 503.4
ΔH = 1023.5 - 985.8 = 37.7 kJ/mol

N#Cc1ccc(C=COCC2CO2)cc1 + chloromethane (CCl) -> methane (C) + N#Cc1ccc(C=COCC2CO2)c(Cl)c1
Broken: H-C in N#Cc1ccc(C=COCC2CO2)cc1 471.9, C-Cl in chloromethane (CCl) 349.7
Formed: H-C in methane (C) 438.0, C-Cl in N#Cc1ccc(C=COCC2CO2)c(Cl)c1 397.7
ΔH = 821.6 - 835.7 = -14.1 kJ/mol